## Bond dissociation enthalpies (calculated, isolated molecules, 298.15 K, some bonds left out, ±0.5 kcal/mol)

### CN(C)N1CCC(C(N)=O)CC1

bond: radicals formed | bond dissociation enthalpy (kcal/mol)
N-H: CN(C)N1CCC(C([NH])=O)CC1 + [H] | 111.6
C-H: CN(C)N1C[CH]C(C(N)=O)CC1 + [H] | 100.0
C-N: CN(C)N1CCC([C]=O)CC1 + [NH2] | 98.1
C-H: [CH2]N(C)N1CCC(C(N)=O)CC1 + [H] | 96.9
C-H: CN(C)N1CC[C](C(N)=O)CC1 + [H] | 92.3
C-H: CN(C)N1[CH]CC(C(N)=O)CC1 + [H] | 91.9
C-C: CN(C)N1CC[CH]CC1 + N[C]=O | 86.2
C-N: [CH3] + C[N]N1CCC(C(N)=O)CC1 | 63.8
N-N: C[N]C + NC(=O)C1CC[N]CC1 | 57.9

### CC(CCCN)P(C)(C)=O

C-H: [CH2]P(C)(=O)C(C)CCCN + [H] | 103.0
C-H: [CH2]C(CCCN)P(C)(C)=O + [H] | 99.7
N-H: CC(CCC[NH])P(C)(C)=O + [H] | 99.4
C-H: CC(C[CH]CN)P(C)(C)=O + [H] | 97.3
C-H: CC([CH]CCN)P(C)(C)=O + [H] | 95.4
C-H: C[C](CCCN)P(C)(C)=O + [H] | 92.6
C-H: CC(CC[CH]N)P(C)(C)=O + [H] | 90.0
C-C: [CH2]C(C)P(C)(C)=O + [CH2]CN | 89.3
C-C: C[CH]P(C)(C)=O + [CH2]CCN | 86.9
C-N: [CH2]CCC(C)P(C)(C)=O + [NH2] | 86.8
C-P: CC(CCCN)[P](C)=O + [CH3] | 85.9
C-C: [CH3] + CP(C)(=O)[CH]CCCN | 84.3
C-P: C[CH]CCCN + C[P](C)=O | 83.6
C-C: [CH2]CC(C)P(C)(C)=O + [CH2]N | 83.5

### COCCC(O)C(C)(C)C

O-H: COCCC([O])C(C)(C)C + [H] | 106.5
C-H: COC[CH]C(O)C(C)(C)C + [H] | 100.6
C-O: COCC[CH]C(C)(C)C + [OH] | 97.9
C-H: [CH2]OCCC(O)C(C)(C)C + [H] | 97.0
C-H: CO[CH]CC(O)C(C)(C)C + [H] | 95.6
C-H: COCC[C](O)C(C)(C)C + [H] | 93.1
C-C: [CH2]COC + CC(C)(C)[CH]O | 88.7
C-C: [CH2]OC + [CH2]C(O)C(C)(C)C | 88.5
C-O: C[O] + [CH2]CC(O)C(C)(C)C | 87.6
C-C: COCCC(O)[C](C)C + [CH3] | 87.3
C-O: [CH3] + CC(C)(C)C(O)CC[O] | 84.8
C-C: COCC[CH]O + C[C](C)C | 81.6

### OCc1cnsc1

C-H: OCc1[c]snc1 + [H] | 117.0
C-H: OCc1[c]nsc1 + [H] | 110.6
O-H: [O]Cc1cnsc1 + [H] | 105.4
C-C: [CH2]O + [c]1cnsc1 | 102.4
C-H: O[CH]c1cnsc1 + [H] | 84.2
C-O: [OH] + [CH2]c1cnsc1 | 82.1